# Calculated isomers (gas phase, 298.15 K)

## C16H21NO2 (±0.013 eV)

isomer	enthalpy above the lowest of these (eV)
C=C[C@@H]1CC[C@@H](C(C)C)[C@H](C(=O)c2ccccn2)O1	0.000
C=C[C@@H]1CC[C@H](C(C)C)[C@@H](C(=O)c2ccccn2)O1	0.006
C=C[C@@H]1CC[C@@H](C(C)C)[C@@H](C(=O)c2ccccn2)O1	0.032
C=C[C@@H]1CC[C@H](C(C)C)[C@H](C(=O)c2ccccn2)O1	0.048

## C6H10O4 (±0.009 eV)

isomer	enthalpy above the lowest of these (eV)
CC(=O)OC[C@@H](O)[C@H]1CO1	0.000
CC(=O)OC[C@@H](O)[C@@H]1CO1	0.048

## C12H15NO3 (±0.011 eV)

isomer	enthalpy above the lowest of these (eV)
CN(C)CC(=O)/C=C(\O)Oc1ccccc1	0.000
CN(C)CC(=O)/C=C(/O)Oc1ccccc1	0.624

## C5H11NO (±0.007 eV)

isomer	enthalpy above the lowest of these (eV)
C/C(=C/CO)CN	0.000
C/C(=C\CO)CN	0.053

## C13H16F2N2O3 (±0.013 eV)

isomer	enthalpy above the lowest of these (eV)
Cc1c[nH]nc1[C@@H](C(=O)[C@H]1CCC[C@@H](C=O)O1)C(F)F	0.000
Cc1c[nH]nc1[C@@H](C(=O)[C@H]1CCC[C@H](C=O)O1)C(F)F	0.069
Cc1c[nH]nc1[C@@H](C(=O)[C@@H]1CCC[C@H](C=O)O1)C(F)F	0.076
Cc1c[nH]nc1[C@@H](C(=O)[C@@H]1CCC[C@@H](C=O)O1)C(F)F	0.177

## C8H15NO2 (±0.02 eV)

isomer	enthalpy above the lowest of these (eV)
CC(=O)N[C@@H](C=O)CC(C)C	0.000
CC(=O)CCC(=O)CN(C)C	0.913
CC(=O)C/C=C(\O)CN(C)C	1.265

## C5H6N2O2 (±0.018 eV)

isomer	enthalpy above the lowest of these (eV)
C=C[C@@H](N=C=O)C(N)=O	0.000
C=C[C@@H](OC#N)C(N)=O	1.167
COC(=O)[C@@H]1N[C@H]1C#N	1.224
C#CC[C@@H]1N[C@H]1[N+](=O)[O-]	5.383

## C4H7FO2 (±0.007 eV)

isomer	enthalpy above the lowest of these (eV)
OC[C@@H](O)/C=C/F	0.000
OC[C@@H](O)/C=C\F	0.008